## Calculated effects of one substituent (isolated molecules, 298.15 K, from a machine-learned potential, ±0.6 kcal/mol)

### Deprotonation enthalpy

| substituent | molecule | product | deprotonation enthalpy (kcal/mol) |
| --- | --- | --- | --- |
| methoxycarbonyl | COC(=O)C1CCN(C(F)(F)F)CC1 | COC(=O)[C-]1CCN(C(F)(F)F)CC1 | 363.1 |
| methylsulfonyl | CS(=O)(=O)C1CCN(C(F)(F)F)CC1 | CS(=O)(=O)[C-]1CCN(C(F)(F)F)CC1 | 360.4 |
| carbamoyl | NC(=O)C1CCN(C(F)(F)F)CC1 | NC(=O)[C-]1CCN(C(F)(F)F)CC1 | 366.6 |
| formyl | O=CC1CCN(C(F)(F)F)CC1 | O=C[C-]1CCN(C(F)(F)F)CC1 | 354.9 |
| carboxy | O=C(O)C1CCN(C(F)(F)F)CC1 | O=C(O)[C-]1CCN(C(F)(F)F)CC1 | 360.0 |

### Proton affinity

| substituent | molecule | product | proton affinity (kcal/mol) |
| --- | --- | --- | --- |
| benzyl | Cc1cc(Cc2ccccc2)no1 | Cc1cc(Cc2ccccc2)[nH+]o1 | 218.4 |
| methoxycarbonyl | COC(=O)c1cc(C)on1 | COC(=O)c1cc(C)o[nH+]1 | 208.6 |
| carbamoyl | Cc1cc(C(N)=O)no1 | Cc1cc(C(N)=O)[nH+]o1 | 205.0 |
| formyl | Cc1cc(C=O)no1 | Cc1cc(C=O)[nH+]o1 | 201.1 |
| difluoromethyl | Cc1cc(C(F)F)no1 | Cc1cc(C(F)F)[nH+]o1 | 201.0 |